## Enthalpies of isomers, calculated (isolated molecules, 298.15 K)

### C13H21N (±3 kJ/mol)

| isomer | enthalpy above the lowest of these (kJ/mol) |
| --- | --- |
| C[C@@H](CCCc1ccccc1)N(C)C | 0 |
| C#CN1CCCCC[C@@H]2CCCC[C@H]21 | 155 |

### C9H13F3NO4PS2 (±1.3 kJ/mol)

| isomer | enthalpy above the lowest of these (kJ/mol) |
| --- | --- |
| CO[C@@H](O)c1c(C(F)(F)F)nsc1[P@@](C)CS(C)(=O)=O | 0 |
| CO[C@@H](O)c1c(C(F)(F)F)nsc1[P@](C)CS(C)(=O)=O | 3 |

### C8H14O4S (±1 kJ/mol)

| isomer | enthalpy above the lowest of these (kJ/mol) |
| --- | --- |
| C=C[C@@H](OC)OC/C=C/S(C)(=O)=O | 0 |
| C=C[C@@H](OC)OC/C=C\S(C)(=O)=O | 13 |